Reaction enthalpies from bond strengths, calculated (isolated molecules, 298.15 K, bond dissociation enthalpies in kcal/mol, machine-learned potential, ±0.6 kcal/mol)

NCCOC(=O)CCc1ccccc1 + chlorine (ClCl) → chlorobenzene (Clc1ccccc1) + NCCOC(=O)CCCl: ΔH -19.0 kcal/mol
  broken: C-C in NCCOC(=O)CCc1ccccc1 104.4, Cl-Cl in chlorine (ClCl) 57.8
  formed: C-Cl in chlorobenzene (Clc1ccccc1) 96.9, C-Cl in NCCOC(=O)CCCl 84.3